Computed bond lengths and angles (isolated molecules, atoms numbered as in the SMILES, hydrogens last)

C=C(O)COc1ccccc1

bond: length (Å)
C1=C2: 1.331
C2-O3: 1.358
C2-C4: 1.505
C4-O5: 1.422
O5-C6: 1.373
C6:C7: 1.394
C7:C8: 1.385
C8:C9: 1.393
C9:C10: 1.386
C10:C11: 1.394
C11:C6: 1.390

angle: value (degrees)
C1-C2-O3: 121.7
C1-C2-C4: 123.6
O3-C2-C4: 114.5
C2-C4-O5: 111.8
C4-O5-C6: 117.9
O5-C6-C7: 115.2
O5-C6-C11: 124.3
C7-C6-C11: 120.5
C6-C7-C8: 119.8
C7-C8-C9: 120.4
C8-C9-C10: 119.3
C9-C10-C11: 121.0
C10-C11-C6: 119.0

C=C(O)Cc1ccc(C#N)cc1

bond: length (Å)
C1=C2: 1.333
C2-O3: 1.366
C2-C4: 1.501
C4-C5: 1.500
C5:C6: 1.394
C6:C7: 1.387
C7:C8: 1.396
C8-C9: 1.434
C9#N10: 1.158
C8:C11: 1.396
C11:C12: 1.387
C12:C5: 1.394

angle: value (degrees)
C1-C2-O3: 124.0
C1-C2-C4: 126.4
O3-C2-C4: 109.5
C2-C4-C5: 114.1
C4-C5-C6: 120.5
C4-C5-C12: 120.5
C6-C5-C12: 118.9
C5-C6-C7: 120.9
C6-C7-C8: 119.6
C7-C8-C9: 119.9
C7-C8-C11: 120.1
C9-C8-C11: 120.0
C8-C9-N10: 179.8
C8-C11-C12: 119.6

C=C(O)Cc1ccc(C)cc1

bond: length (Å)
C1=C2: 1.333
C2-O3: 1.368
C2-C4: 1.500
C4-C5: 1.501
C5:C6: 1.393
C6:C7: 1.390
C7:C8: 1.394
C8-C9: 1.503
C8:C10: 1.394
C10:C11: 1.390
C11:C5: 1.393

angle: value (degrees)
C1-C2-O3: 123.8
C1-C2-C4: 126.4
O3-C2-C4: 109.8
C2-C4-C5: 114.4
C4-C5-C6: 120.8
C4-C5-C11: 120.9
C6-C5-C11: 118.3
C5-C6-C7: 120.8
C6-C7-C8: 121.0
C7-C8-C9: 120.9
C7-C8-C10: 118.1
C9-C8-C10: 121.0
C8-C10-C11: 121.0
C10-C11-C5: 120.8

C=C(O)Cc1ccc(F)cc1

bond: length (Å)
C1=C2: 1.333
C2-O3: 1.367
C2-C4: 1.500
C4-C5: 1.501
C5:C6: 1.394
C6:C7: 1.390
C7:C8: 1.382
C8-F9: 1.344
C8:C10: 1.382
C10:C11: 1.391
C11:C5: 1.394

angle: value (degrees)
C1-C2-O3: 123.9
C1-C2-C4: 126.4
O3-C2-C4: 109.6
C2-C4-C5: 114.5
C4-C5-C6: 120.6
C4-C5-C11: 120.7
C6-C5-C11: 118.6
C5-C6-C7: 121.2
C6-C7-C8: 118.4
C7-C8-F9: 118.9
C7-C8-C10: 122.2
F9-C8-C10: 118.9
C8-C10-C11: 118.4
C10-C11-C5: 121.2

C=C(O)Cc1ccc(OC)cc1

bond: length (Å)
C1=C2: 1.333
C2-O3: 1.368
C2-C4: 1.500
C4-C5: 1.501
C5:C6: 1.397
C6:C7: 1.384
C7:C8: 1.396
C8-O9: 1.361
O9-C10: 1.414
C8:C11: 1.391
C11:C12: 1.395
C12:C5: 1.388

angle: value (degrees)
C1-C2-O3: 123.8
C1-C2-C4: 126.4
O3-C2-C4: 109.8
C2-C4-C5: 114.6
C4-C5-C6: 121.1
C4-C5-C12: 120.9
C6-C5-C12: 118.0
C5-C6-C7: 121.2
C6-C7-C8: 120.0
C7-C8-O9: 115.8
C7-C8-C11: 119.7
O9-C8-C11: 124.4
C8-O9-C10: 116.8
C8-C11-C12: 119.4